Computed electron affinities of radicals (gas phase, 298.15 K, ±0.02 eV)

radical: anion; electron affinity (eV)
- C#CN1CCN([O])CC1: C#CN1CCN([O-])CC1; 0.909
- COC1CC[C]1C(C)=O: COC1CC[C-]1C(C)=O; 1.867
- [CH2]C(=O)C1CCC1OC: [CH2-]C(=O)C1CCC1OC; 2.045
- [C]#CN1CCN(O)CC1: [C-]#CN1CCN(O)CC1; 2.107
- CCC=C(O)[CH]C=O: CCC=C(O)[CH-]C=O; 2.124
- CCC=C([O])CC=O: CCC=C([O-])CC=O; 2.160
- CC(=O)[CH]C#CCCO: CC(=O)[CH-]C#CCCO; 2.271
- [CH2]C(=O)CC#CCCO: [CH2-]C(=O)CC#CCCO; 2.404
- CC(=O)CC#CCC[O]: CC(=O)CC#CCC[O-]; 2.418
- C=CC1=N[N]C=N1: C=Cc1nc[n-]n1; 3.228